Calculated bond dissociation enthalpy by substituent (isolated molecules, 298.15 K, from a machine-learned potential, ±2 kJ/mol):

substituent	molecule	product	bond dissociation enthalpy (kJ/mol)
mercapto	COC(=O)CC(C)(C)S	COC(=O)[CH]C(C)(C)S + [H]	392
carbamoyl	COC(=O)CC(C)(C)C(N)=O	COC(=O)[CH]C(C)(C)C(N)=O + [H]	393
isopropyl	COC(=O)CC(C)(C)C(C)C	COC(=O)[CH]C(C)(C)C(C)C + [H]	394
H	COC(=O)CC(C)C	COC(=O)[CH]C(C)C + [H]	395
dimethylamino	COC(=O)CC(C)(C)N(C)C	COC(=O)[CH]C(C)(C)N(C)C + [H]	397
benzyl	COC(=O)CC(C)(C)Cc1ccccc1	COC(=O)[CH]C(C)(C)Cc1ccccc1 + [H]	397
vinyl	C=CC(C)(C)CC(=O)OC	C=CC(C)(C)[CH]C(=O)OC + [H]	398
methoxycarbonyl	COC(=O)CC(C)(C)C(=O)OC	COC(=O)[CH]C(C)(C)C(=O)OC + [H]	400
aminomethyl	COC(=O)CC(C)(C)CN	COC(=O)[CH]C(C)(C)CN + [H]	402
hydroxy	COC(=O)CC(C)(C)O	COC(=O)[CH]C(C)(C)O + [H]	402
amino	COC(=O)CC(C)(C)N	COC(=O)[CH]C(C)(C)N + [H]	403
acetyl	COC(=O)CC(C)(C)C(C)=O	COC(=O)[CH]C(C)(C)C(C)=O + [H]	404

substituent	molecule	product	bond dissociation enthalpy (kJ/mol)
isopropyl	CC(=O)OCOc1cccc(C(C)C)c1	CC(=O)OCOc1[c]c(C(C)C)ccc1 + [H]	468
ethyl	CCc1cccc(OCOC(C)=O)c1	CCc1[c]c(OCOC(C)=O)ccc1 + [H]	472
methyl	CC(=O)OCOc1cccc(C)c1	CC(=O)OCOc1[c]c(C)ccc1 + [H]	472
H	CC(=O)OCOc1ccccc1	CC(=O)OCOc1[c]cccc1 + [H]	473
methylthio	CSc1cccc(OCOC(C)=O)c1	CSc1[c]c(OCOC(C)=O)ccc1 + [H]	476
amino	CC(=O)OCOc1cccc(N)c1	CC(=O)OCOc1[c]c(N)ccc1 + [H]	477
methoxycarbonyl	COC(=O)c1cccc(OCOC(C)=O)c1	COC(=O)c1[c]c(OCOC(C)=O)ccc1 + [H]	478
bromo	CC(=O)OCOc1cccc(Br)c1	CC(=O)OCOc1[c]c(Br)ccc1 + [H]	478
ethynyl	C#Cc1cccc(OCOC(C)=O)c1	C#Cc1[c]c(OCOC(C)=O)ccc1 + [H]	479
trifluoromethyl	CC(=O)OCOc1cccc(C(F)(F)F)c1	CC(=O)OCOc1[c]c(C(F)(F)F)ccc1 + [H]	479
chloro	CC(=O)OCOc1cccc(Cl)c1	CC(=O)OCOc1[c]c(Cl)ccc1 + [H]	481
fluoro	CC(=O)OCOc1cccc(F)c1	CC(=O)OCOc1[c]c(F)ccc1 + [H]	485

substituent	molecule	product	bond dissociation enthalpy (kJ/mol)
amino	NCOc1cccc(S)c1	NCOc1c[c]cc(S)c1 + [H]	471
benzyl	Sc1cccc(OCCc2ccccc2)c1	Sc1c[c]cc(OCCc2ccccc2)c1 + [H]	471
ethyl	CCCOc1cccc(S)c1	CCCOc1c[c]cc(S)c1 + [H]	471
methyl	CCOc1cccc(S)c1	CCOc1c[c]cc(S)c1 + [H]	471
H	COc1cccc(S)c1	COc1c[c]cc(S)c1 + [H]	471
aminomethyl	NCCOc1cccc(S)c1	NCCOc1c[c]cc(S)c1 + [H]	471
ethynyl	C#CCOc1cccc(S)c1	C#CCOc1c[c]cc(S)c1 + [H]	471
acetamido	CC(=O)NCOc1cccc(S)c1	CC(=O)NCOc1c[c]cc(S)c1 + [H]	471
acetoxy	CC(=O)OCOc1cccc(S)c1	CC(=O)OCOc1c[c]cc(S)c1 + [H]	471
formyl	O=CCOc1cccc(S)c1	O=CCOc1c[c]cc(S)c1 + [H]	472
carbamoyl	NC(=O)COc1cccc(S)c1	NC(=O)COc1c[c]cc(S)c1 + [H]	472
methylsulfonyl	CS(=O)(=O)COc1cccc(S)c1	CS(=O)(=O)COc1c[c]cc(S)c1 + [H]	473